# Bonds broken and formed, calculated (gas phase, 298.15 K, bond dissociation enthalpies in kcal/mol, ±0.6 kcal/mol)

CC(C)CC=Cc1cccc(C(C)C)c1 + hydrogen peroxide (OO) → 2-propanol (CC(C)O) + CC(C)c1cccc(C=CCO)c1
Broken: C-C in CC(C)CC=Cc1cccc(C(C)C)c1 69.0, O-O in hydrogen peroxide (OO) 50.1
Formed: C-O in 2-propanol (CC(C)O) 95.4, C-O in CC(C)c1cccc(C=CCO)c1 74.9
ΔH = 119.1 - 170.3 = -51.2 kcal/mol